Calculated positions (Å), relaxed molecules. Atoms in the order of the SMILES, hydrogens last

atom	x (Å)	y (Å)	z (Å)
F1	1.400	1.416	2.856
C2	2.367	1.942	2.056
F3	2.498	3.250	2.403
C4	1.982	1.820	0.603
C5	0.717	2.548	0.267
C6	-0.419	2.001	-0.180
C7	-0.691	0.567	-0.384
C8	-1.305	0.152	-1.569
C9	-1.574	-1.190	-1.803
C10	-1.249	-2.133	-0.836
C11	-1.499	-3.590	-1.078
F12	-1.955	-4.206	0.019
F13	-0.375	-4.230	-1.439
F14	-2.391	-3.796	-2.051
C15	-0.665	-1.736	0.363
C16	-0.391	-0.393	0.586
H17	3.303	1.439	2.297
H18	1.916	0.762	0.358
H19	2.808	2.242	0.026
H20	0.756	3.626	0.359
H21	-1.221	2.673	-0.462
H22	-1.565	0.888	-2.318
H23	-2.040	-1.499	-2.726
H24	-0.439	-2.470	1.123
H25	0.031	-0.081	1.531

Bonds of each atom but hydrogen, with their lengths:
F1: C2 1.361
C2: F1 1.361, F3 1.360, C4 1.508, H17 1.090
F3: C2 1.360
C4: C2 1.508, C5 1.498, H18 1.088, H19 1.092
C5: C4 1.498, C6 1.338, H20 1.083
C6: C5 1.338, C7 1.474, H21 1.084
C7: C6 1.474, C8 1.398, C16 1.397
C8: C7 1.398, C9 1.389, H22 1.082
C9: C8 1.389, C10 1.389, H23 1.079
C10: C9 1.389, C11 1.498, C15 1.391
C11: C10 1.498, F12 1.338, F13 1.343, F14 1.336
F12: C11 1.338
F13: C11 1.343
F14: C11 1.336
C15: C10 1.391, C16 1.389, H24 1.080
C16: C7 1.397, C15 1.389, H25 1.081

Double bond: C5=C6
Aromatic bonds: C7:C8, C7:C16, C8:C9, C9:C10, C10:C15, C15:C16

SMILES: FC(F)C/C=C\c1ccc(C(F)(F)F)cc1


atom	x (Å)	y (Å)	z (Å)
C1	0.480	2.637	-0.503
C2	0.769	1.704	0.403
C3	-0.179	0.630	0.849
C4	-0.505	0.847	2.337
C5	-1.510	-0.098	2.825
N6	-2.309	-0.852	3.184
C7	0.403	-0.765	0.623
C8	0.591	-1.121	-0.850
N9	1.239	-2.432	-0.914
C10	-0.731	-1.214	-1.550
C11	-1.090	-0.438	-2.570
H12	1.201	3.391	-0.783
H13	-0.486	2.664	-0.990
H14	1.751	1.698	0.869
H15	-1.106	0.726	0.280
H16	-0.880	1.858	2.494
H17	0.397	0.734	2.941
H18	1.373	-0.830	1.128
H19	-0.243	-1.520	1.077
H20	1.176	-0.329	-1.332
H21	2.144	-2.399	-0.460
H22	1.399	-2.693	-1.879
H23	-1.404	-1.979	-1.174
H24	-2.056	-0.542	-3.045
H25	-0.423	0.321	-2.957

Bonds of each atom but hydrogen, with their lengths:
C1: C2 1.332, H12 1.080, H13 1.082
C2: C1 1.332, C3 1.500, H14 1.087
C3: C2 1.500, C4 1.539, C7 1.528, H15 1.092
C4: C3 1.539, C5 1.463, H16 1.090, H17 1.091
C5: C4 1.463, N6 1.156
N6: C5 1.156
C7: C3 1.528, C8 1.527, H18 1.096, H19 1.092
C8: C7 1.527, N9 1.464, C10 1.499, H20 1.096
N9: C8 1.464, H21 1.013, H22 1.012
C10: C8 1.499, C11 1.331, H23 1.086
C11: C10 1.331, H24 1.081, H25 1.082

Double bonds: C1=C2, C10=C11
Triple bond: C5#N6

SMILES: C=C[C@H](CC#N)C[C@@H](N)C=C